Enthalpies of homolysis (computed, gas phase, 298.15 K, ±0.5 kcal/mol)

**O=C1CC(=O)N(O)C(=O)N1**

bond: radicals formed | enthalpy of homolysis (kcal/mol)
N-H: O=C1CC(=O)N(O)C(=O)[N]1 + hydrogen atom ([H]) | 119.2
C-H: O=C1[CH]C(=O)N(O)C(=O)N1 + hydrogen atom ([H]) | 91.5
O-H: [O]N1C(=O)CC(=O)NC1=O + hydrogen atom ([H]) | 89.2
N-O: O=C1CC(=O)NC(=O)[N]1 + hydroxyl radical ([OH]) | 76.0

**O=C1CC(=O)N(Oc2ccccc2)C(=O)N1**

N-H: O=C1CC(=O)N(Oc2ccccc2)C(=O)[N]1 + hydrogen atom ([H]) | 119.2
C-H: O=C1CC(=O)N(Oc2cc[c]cc2)C(=O)N1 + hydrogen atom ([H]) | 113.7
C-H: O=C1CC(=O)N(Oc2[c]cccc2)C(=O)N1 + hydrogen atom ([H]) | 113.1
C-H: O=C1CC(=O)N(Oc2c[c]ccc2)C(=O)N1 + hydrogen atom ([H]) | 113.1
C-H: O=C1[CH]C(=O)N(Oc2ccccc2)C(=O)N1 + hydrogen atom ([H]) | 91.8
C-O: [O]N1C(=O)CC(=O)NC1=O + phenyl radical ([c]1ccccc1) | 81.9
N-O: O=C1CC(=O)NC(=O)[N]1 + phenoxy radical ([O]c1ccccc1) | 44.8

**O=C1CC(=O)N(S)C(=O)N1**

N-H: O=C1CC(=O)N(S)C(=O)[N]1 + hydrogen atom ([H]) | 118.9
C-H: O=C1[CH]C(=O)N(S)C(=O)N1 + hydrogen atom ([H]) | 91.2
S-H: O=C1CC(=O)N([S])C(=O)N1 + hydrogen atom ([H]) | 82.2
N-S: O=C1CC(=O)NC(=O)[N]1 + sulfanyl radical ([SH]) | 78.1

**O=C1CC(=O)N([N+](=O)[O-])C(=O)N1**

N-H: O=C1CC(=O)N([N+](=O)[O-])C(=O)[N]1 + hydrogen atom ([H]) | 120.7
C-H: O=C1[CH]C(=O)N([N+](=O)[O-])C(=O)N1 + hydrogen atom ([H]) | 92.4
N-N: O=C1CC(=O)NC(=O)[N]1 + O=[N+][O-] | 45.3

**O=C1CC(=O)N([SiH3])C(=O)N1**

N-H: O=C1CC(=O)N([SiH3])C(=O)[N]1 + hydrogen atom ([H]) | 119.7
N-Si: O=C1CC(=O)NC(=O)[N]1 + [SiH3] | 117.1
Si-H: O=C1CC(=O)N([SiH2])C(=O)N1 + hydrogen atom ([H]) | 93.2
C-H: O=C1[CH]C(=O)N([SiH3])C(=O)N1 + hydrogen atom ([H]) | 91.6

**O=C1CC(=O)N(c2ccc([N+](=O)[O-])cc2)C(=O)N1**

N-H: O=C1CC(=O)N(c2ccc([N+](=O)[O-])cc2)C(=O)[N]1 + hydrogen atom ([H]) | 119.3
C-H: O=C1CC(=O)N(c2c[c]c([N+](=O)[O-])cc2)C(=O)N1 + hydrogen atom ([H]) | 116.1
C-H: O=C1CC(=O)N(c2[c]cc([N+](=O)[O-])cc2)C(=O)N1 + hydrogen atom ([H]) | 114.9
C-N: O=C1CC(=O)NC(=O)[N]1 + O=[N+]([O-])c1cc[c]cc1 | 114.4
C-H: O=C1[CH]C(=O)N(c2ccc([N+](=O)[O-])cc2)C(=O)N1 + hydrogen atom ([H]) | 91.6
C-N: O=C1CC(=O)N(c2cc[c]cc2)C(=O)N1 + O=[N+][O-] | 72.9